Geometry and vibrations (computed, gas phase, Å, at the energy minimum)

CC(C)[C@H]1C(=O)NC(=O)[C@H]1OC(F)(F)F, C8H10F3NO3:

25
CC(C)[C@H]1C(=O)NC(=O)[C@H]1OC(F)(F)F
O -2.3220 1.6555 -1.5651
H -3.3072 0.4345 0.5681
C 1.1600 0.2703 -2.7169
C -1.8720 0.7356 -0.9414
H 1.5816 -1.9786 1.7205
F 0.4742 -0.0117 -3.8250
H 1.2811 1.7413 1.8757
H 1.6902 -0.0187 0.2172
C 0.4394 1.2758 1.3655
H 2.0686 -0.5311 2.6041
C 0.8362 -0.1175 0.8886
O 0.3860 0.7929 -1.7521
H 0.0106 -1.8372 -0.1152
C -0.6160 -0.0777 -1.2503
C -0.2723 -0.8007 0.0615
F 1.7446 -0.8727 -2.3291
O -1.9026 -1.4000 1.7926
C -1.5961 -0.7739 0.8117
H 0.4184 -1.1469 2.7513
H -0.3867 1.2252 2.0774
H -0.8983 -0.7971 -2.0212
C 1.2478 -0.9988 2.0615
H 0.1518 1.9300 0.5428
F 2.0989 1.1443 -3.0099
N -2.4162 0.1573 0.1879

Frequencies (harmonic, cm-1): 40, 48, 54, 92, 128, 155, 170, 204, 232, 241, 271, 288, 336, 380, 414, 447, 461, 492, 552, 605, 630, 633, 652, 676, 693, 741, 763, 814, 888, 916, 929, 939, 971, 985, 1067, 1115, 1152, 1159, 1195, 1206, 1219, 1258, 1272, 1280, 1320, 1327, 1354, 1369, 1373, 1384, 1415, 1423, 1433, 1496, 1503, 1517, 1521, 1811, 1859, 3034, 3040, 3066, 3070, 3098, 3109, 3115, 3121, 3130, 3620
Zero-point energy: 492 kJ/mol
Entropy at 298.15 K (vibrations below 60 cm^-1 counted as 60): 495.1 J/(mol K)
Rotational constants (GHz): 0.892, 0.466, 0.375

Br/C=C\[C@H]1C[C@@H]1c1ccco1, C9H9BrO:

20
Br/C=C\[C@H]1C[C@@H]1c1ccco1
Br 3.5081 1.0561 -1.8338
H 1.3903 2.6265 0.9348
H 1.5346 -0.2422 -0.2640
H -1.1914 -3.6008 -0.9984
C 0.6157 0.0810 1.7178
H -0.8680 1.4028 0.7434
C 1.1404 0.5302 0.3794
C -1.1539 -0.5706 -0.0330
C -1.4962 -2.5880 -0.8143
C -2.6187 -1.8857 -1.0905
C 1.7565 1.8552 0.2637
H 0.7076 -0.9687 1.9506
H 3.1318 3.2161 -0.6124
C -0.3568 0.4564 0.6389
H -3.0670 0.2754 -0.6155
O -0.5882 -1.8026 -0.1669
C 2.7206 2.2212 -0.5780
H 0.7250 0.7591 2.5511
C -2.3963 -0.5644 -0.5804
H -3.4940 -2.2568 -1.5926

Frequencies (harmonic, cm-1): 25, 42, 82, 136, 142, 222, 290, 367, 421, 482, 545, 606, 663, 667, 696, 727, 740, 804, 867, 873, 886, 900, 917, 938, 952, 978, 1028, 1074, 1085, 1110, 1111, 1141, 1183, 1215, 1233, 1258, 1289, 1302, 1355, 1421, 1423, 1489, 1560, 1651, 1676, 3139, 3146, 3183, 3199, 3236, 3244, 3258, 3269, 3295
Zero-point energy: 410 kJ/mol
Entropy at 298.15 K (vibrations below 60 cm^-1 counted as 60): 430.7 J/(mol K)
Rotational constants (GHz): 1.589, 0.340, 0.304

O=[N+]([O-])c1ccc(C(O)(O)C[SiH3])cc1, C8H11NO4Si:

25
O=[N+]([O-])c1ccc(C(O)(O)C[SiH3])cc1
H -1.1481 0.8072 2.0096
H 0.3118 -3.6304 -0.1114
C -0.0345 -0.2528 -0.3145
H 3.2525 -0.6944 -1.0825
H -2.0587 3.4005 2.8696
H -3.2699 2.8657 0.8765
N 2.8599 -3.2969 -0.7666
C 1.8544 -2.2389 -0.6055
C -0.3863 -1.5856 -0.1121
H 0.1654 1.7938 1.3910
H -1.4033 -1.8333 0.1486
H -0.9744 1.5058 -1.9453
Si -1.9161 3.0966 1.4328
O -2.3161 0.2906 -0.2769
O 2.5039 -4.4508 -0.5786
C 2.2341 -0.9213 -0.8105
C -1.0435 0.8650 -0.1227
H -2.9659 0.9787 -0.1017
C -0.8842 1.5339 1.2407
C 1.2776 0.0717 -0.6603
C 0.5610 -2.5915 -0.2581
O 3.9922 -2.9587 -1.0791
H -1.3056 4.2466 0.7495
H 1.5451 1.1064 -0.8201
O -0.8515 1.8923 -1.0726

Frequencies (harmonic, cm-1): 31, 52, 58, 78, 138, 172, 175, 198, 252, 284, 338, 356, 363, 417, 420, 469, 487, 524, 534, 541, 555, 619, 638, 678, 713, 750, 780, 797, 849, 858, 867, 884, 953, 956, 959, 978, 993, 1005, 1036, 1046, 1105, 1122, 1134, 1195, 1203, 1231, 1234, 1322, 1345, 1352, 1386, 1408, 1437, 1456, 1533, 1585, 1650, 1656, 2221, 2258, 2286, 3054, 3109, 3202, 3222, 3235, 3237, 3796, 3804
Zero-point energy: 482 kJ/mol
Entropy at 298.15 K (vibrations below 60 cm^-1 counted as 60): 492.3 J/(mol K)
Rotational constants (GHz): 1.868, 0.254, 0.242

CCO[C@]1(C(N)=O)[C@H]([P@](C)[C@H](NC)S(N)(=O)=O)CC[C@H]1[Si](C)(C)C, C14H32N3O4PSSi:

56
CCO[C@]1(C(N)=O)[C@H]([P@](C)[C@H](NC)S(N)(=O)=O)CC[C@H]1[Si](C)(C)C
H -2.7787 -0.2401 -2.9303
H 2.1608 -0.5314 -3.3942
H 3.1225 2.6583 2.8899
H -1.2505 2.5987 2.7075
P 0.4778 -1.5231 -1.8455
H -1.0258 -0.8536 2.6173
H 1.7067 -2.2069 -3.8248
H -2.6469 -2.6881 -2.9521
H 2.5476 0.1070 4.4660
H -2.0344 -2.5451 -1.2945
Si 0.9462 1.4880 3.1477
C -0.8172 -0.6161 -2.8803
N 0.2840 -0.3034 -5.3618
H 1.9959 3.5866 3.8723
H 2.7613 -1.9113 -2.4557
H -3.3347 -1.5782 0.7504
H 1.8145 3.5628 2.1115
C -2.6906 -1.7663 1.6069
H -2.0895 0.2934 1.7918
H -3.6628 -1.9821 -1.6835
C 1.5359 0.4866 4.6233
H -3.3051 -1.7797 2.5061
H 2.7271 1.4298 0.7591
C 1.9090 -1.5186 -3.0072
O -0.8115 -0.7723 0.5636
O 0.1267 2.6366 0.4938
C 0.1814 0.2363 0.4594
H -1.4402 1.2628 3.8591
H 1.5498 1.0937 5.5302
C -0.4435 1.6054 0.1681
S -0.9055 -1.1631 -4.6145
H 2.4664 -1.5420 0.1277
H 3.3225 0.0970 1.7531
H -1.9585 0.7026 -0.8949
H 3.2651 -0.3231 -0.8739
N -1.6144 1.5741 -0.4960
C -2.6437 -2.0653 -2.0544
H -2.2300 -2.7453 1.4858
C -0.7869 2.0760 3.5424
H -0.1098 0.3049 -6.0659
H -0.7176 2.7788 4.3760
O -2.1501 -0.6525 -5.1125
H 0.8863 -0.3713 4.8093
C 2.5348 0.3990 1.0618
C 1.1340 0.2840 1.6822
N -2.1409 -0.7073 -2.2938
C 2.0787 2.9626 2.9800
C -1.6324 -0.6967 1.7209
H 1.0727 -0.7247 2.1090
H -1.9912 2.4549 -0.7990
C 2.4515 -0.4889 -0.1697
H 1.0058 -0.9076 -5.7272
C 1.0838 -0.1280 -0.7711
O -0.5969 -2.5569 -4.7122
H -0.5499 0.4401 -2.9713
H 1.2105 0.7689 -1.3857

Frequencies (harmonic, cm-1): 23, 42, 45, 63, 72, 82, 90, 98, 111, 122, 135, 140, 147, 158, 164, 169, 172, 183, 189, 190, 205, 207, 214, 216, 224, 232, 241, 249, 264, 266, 279, 287, 310, 323, 328, 346, 352, 362, 381, 415, 427, 461, 482, 490, 507, 546, 589, 602, 630, 633, 639, 674, 684, 692, 700, 703, 705, 735, 765, 768, 774, 792, 814, 831, 849, 854, 861, 866, 887, 894, 897, 911, 920, 927, 966, 975, 992, 1014, 1026, 1061, 1086, 1100, 1107, 1126, 1137, 1141, 1154, 1166, 1174, 1177, 1184, 1190, 1197, 1227, 1251, 1269, 1281, 1283, 1290, 1303, 1317, 1319, 1321, 1330, 1346, 1357, 1387, 1404, 1408, 1437, 1457, 1462, 1462, 1466, 1469, 1475, 1476, 1484, 1491, 1491, 1497, 1500, 1502, 1504, 1516, 1528, 1531, 1590, 1648, 1742, 3001, 3016, 3017, 3018, 3025, 3028, 3028, 3029, 3038, 3045, 3048, 3049, 3063, 3094, 3097, 3102, 3103, 3105, 3106, 3110, 3127, 3130, 3133, 3135, 3138, 3143, 3154, 3371, 3487, 3531, 3646, 3663
Zero-point energy: 1239 kJ/mol
Entropy at 298.15 K (vibrations below 60 cm^-1 counted as 60): 785.6 J/(mol K)
Rotational constants (GHz): 0.392, 0.116, 0.108